Conformers, computed (gas phase, atoms numbered as in the SMILES, hydrogens last, ±0.4 kJ/mol)

NCc1cscc1[N+](=O)[O-]:

conformer	shape	energy above the lowest (kJ/mol)
1	H11-N1-C2-C3 -66°; N1-C2-C3-C4 -108°; C6-C7-N8-O9 -3°; hydrogen bond N1-H···O10 2.29 Å	0.0
2	H11-N1-C2-C3 -76°; N1-C2-C3-C4 -6°; C6-C7-N8-O9 7°	0.4
3	H11-N1-C2-C3 -76°; N1-C2-C3-C4 -105°; C6-C7-N8-O9 174°; hydrogen bond N1-H···O9 2.28 Å	3.4
4	H11-N1-C2-C3 60°; N1-C2-C3-C4 0°; C6-C7-N8-O9 -1°	4.1
5	H11-N1-C2-C3 -74°; N1-C2-C3-C4 113°; C6-C7-N8-O9 154°	8.3

C[C@@H]1CC[C@@H]2[C@@H]1CCO[C@H]2C(=O)Nc1ccccc1:

conformer	shape	energy above the lowest (kJ/mol)
1	O9-C10-C11-O12 -171°; C10-C11-N13-C14 178°; C11-N13-C14-C15 -3°; C4 on C5 equatorial; C2 on C6 equatorial; C11 on C10 equatorial; hydrogen bond N13-H···O9 2.00 Å	0.0
2	O9-C10-C11-O12 -171°; C10-C11-N13-C14 -180°; C11-N13-C14-C15 180°; C4 on C5 equatorial; C2 on C6 equatorial; C11 on C10 equatorial; hydrogen bond N13-H···O9 2.00 Å	0.0
3	O9-C10-C11-O12 -169°; C10-C11-N13-C14 177°; C11-N13-C14-C15 -2°; C4 on C5 equatorial; C2 on C6 equatorial; C11 on C10 equatorial; hydrogen bond N13-H···O9 2.01 Å	0.0

C[C@@H]1CC[C@@H]2[C@H]1CCO[C@@H]2C(=O)Nc1ccccc1:

conformer	shape	energy above the lowest (kJ/mol)
1	O9-C10-C11-O12 179°; C10-C11-N13-C14 -179°; C11-N13-C14-C15 0°; C4 on C5 axial; C2 on C6 equatorial; C11 on C10 equatorial; hydrogen bond N13-H···O9 2.01 Å	0.0
2	O9-C10-C11-O12 177°; C10-C11-N13-C14 -178°; C11-N13-C14-C15 -1°; C4 on C5 axial; C2 on C6 equatorial; C11 on C10 equatorial; hydrogen bond N13-H···O9 2.01 Å	0.1
3	O9-C10-C11-O12 -178°; C10-C11-N13-C14 -179°; C11-N13-C14-C15 -6°; hydrogen bond N13-H···O9 2.01 Å	10.9

CC(=O)O[C@@H]1CCCC[C@@H]1C(=O)O:

conformer	shape	energy above the lowest (kJ/mol)
1	C1-C2-O4-C5 -179°; C2-O4-C5-C6 -83°; C9-C10-C11-O12 1°; C10-C11-O13-H27 -180°; O4 on C5 axial; C11 on C10 equatorial	0.0
2	C1-C2-O4-C5 -176°; C2-O4-C5-C6 -160°; C9-C10-C11-O12 -41°; C10-C11-O13-H27 179°; O4 on C5 equatorial; C11 on C10 axial	3.5
3	C1-C2-O4-C5 -178°; C2-O4-C5-C6 -87°; C9-C10-C11-O12 3°; C10-C11-O13-H27 2°; O4 on C5 axial; C11 on C10 equatorial	22.1
4	C1-C2-O4-C5 -179°; C2-O4-C5-C6 -80°; C9-C10-C11-O12 -2°; C10-C11-O13-H27 180°	24.3
5	C1-C2-O4-C5 -176°; C2-O4-C5-C6 -85°; C9-C10-C11-O12 -131°; C10-C11-O13-H27 179°	25.7